Conformers (calculated, gas phase, atoms numbered as in the SMILES, hydrogens last, from a machine-learned potential, ±0.4 kJ/mol):

CC[C@@]1(NC(F)F)CC[C@@H]2CCNC[C@H]21:

conformer  shape                                                                                              relative energy (kJ/mol)
1          C1-C2-C3-N4 -54°; C2-C3-N4-C5 -61°; C3-N4-C5-F6 170°; C9 on C10 equatorial; C3 on C15 equatorial   0.0
2          C1-C2-C3-N4 -56°; C2-C3-N4-C5 -76°; C3-N4-C5-F6 79°; C9 on C10 equatorial; C3 on C15 equatorial    7.4
3          C1-C2-C3-N4 47°; C2-C3-N4-C5 70°; C3-N4-C5-F6 -73°; C9 on C10 equatorial; C3 on C15 equatorial     7.8
4          C1-C2-C3-N4 47°; C2-C3-N4-C5 -173°; C3-N4-C5-F6 -178°; C9 on C10 equatorial; C3 on C15 equatorial  8.7
5          C1-C2-C3-N4 -179°; C2-C3-N4-C5 -169°; C3-N4-C5-F6 78°; C9 on C10 equatorial; C3 on C15 equatorial  11.3

CC[C@@]1(NC(F)F)CC[C@H]2CCNC[C@@H]21:

conformer  shape                                                                                              relative energy (kJ/mol)
1          C1-C2-C3-N4 62°; C2-C3-N4-C5 60°; C3-N4-C5-F6 -80°; C9 on C10 equatorial; C3 on C15 equatorial     0.0
2          C1-C2-C3-N4 -65°; C2-C3-N4-C5 -46°; C3-N4-C5-F6 -154°; C9 on C10 equatorial; C3 on C15 equatorial  1.3
3          C1-C2-C3-N4 174°; C2-C3-N4-C5 -44°; C3-N4-C5-F6 -157°; C9 on C10 equatorial; C3 on C15 equatorial  5.4
4          C1-C2-C3-N4 -60°; C2-C3-N4-C5 168°; C3-N4-C5-F6 91°; C9 on C10 equatorial; C3 on C15 equatorial    5.5
5          C1-C2-C3-N4 -63°; C2-C3-N4-C5 92°; C3-N4-C5-F6 90°; C9 on C10 equatorial; C3 on C15 equatorial     9.7

CC[C@@]1(NC(F)F)CC[C@H]2CCNC[C@H]21:

conformer  shape                                                                                         relative energy (kJ/mol)
1          C1-C2-C3-N4 -59°; C2-C3-N4-C5 -58°; C3-N4-C5-F6 -164°; C9 on C10 axial; C3 on C15 equatorial  0.0
2          C1-C2-C3-N4 58°; C2-C3-N4-C5 77°; C3-N4-C5-F6 -158°; C9 on C10 axial; C3 on C15 equatorial    2.5
3          C1-C2-C3-N4 43°; C2-C3-N4-C5 73°; C3-N4-C5-F6 175°; C9 on C10 equatorial; C3 on C15 axial     16.6
4          C1-C2-C3-N4 54°; C2-C3-N4-C5 71°; C3-N4-C5-F6 84°                                             17.4
5          C1-C2-C3-N4 -52°; C2-C3-N4-C5 -57°; C3-N4-C5-F6 167°                                          18.9

CC[C@@]1(NC)C[C@H](Br)S[C@@H]2CCCCC[C@H]21:

conformer  shape                                                                                                                                        relative energy (kJ/mol)
1          C1-C2-C3-N4 -60°; C2-C3-N4-C5 -73°                                                                                                           0.0
2          C1-C2-C3-N4 38°; C2-C3-N4-C5 -180°; C2 on C3 axial; N4 on C3 equatorial; Br8 on C7 equatorial; C11 on C10 equatorial; C15 on C16 equatorial  0.6
3          C1-C2-C3-N4 37°; C2-C3-N4-C5 62°; C2 on C3 axial; N4 on C3 equatorial; Br8 on C7 equatorial; C11 on C10 equatorial; C15 on C16 equatorial    4.2
4          C1-C2-C3-N4 178°; C2-C3-N4-C5 -78°                                                                                                           6.4
5          C1-C2-C3-N4 38°; C2-C3-N4-C5 62°                                                                                                             6.5

CC[C@@]1(NC2CCCCC2)CC[C@@H]2CC[C@H]2C1:

conformer  shape                                                                                                                                                          relative energy (kJ/mol)
1          C1-C2-C3-N4 57°; C2-C3-N4-C5 57°; C3-N4-C5-C6 103°; C2 on C3 equatorial; N4 on C3 axial; C14 on C13 equatorial; C15 on C16 equatorial; N4 on C5 equatorial     0.0
2          C1-C2-C3-N4 -57°; C2-C3-N4-C5 -67°; C3-N4-C5-C6 -101°; C2 on C3 equatorial; N4 on C3 axial; C14 on C13 equatorial; C15 on C16 equatorial; N4 on C5 equatorial  2.9
3          C1-C2-C3-N4 51°; C2-C3-N4-C5 77°; C3-N4-C5-C6 -66°; C2 on C3 equatorial; N4 on C3 axial; C14 on C13 equatorial; C15 on C16 equatorial; N4 on C5 equatorial     5.1
4          C1-C2-C3-N4 79°; C2-C3-N4-C5 -58°; C3-N4-C5-C6 100°; C2 on C3 equatorial; N4 on C3 axial; C14 on C13 equatorial; C15 on C16 equatorial; N4 on C5 equatorial    10.4
5          C1-C2-C3-N4 171°; C2-C3-N4-C5 39°; C3-N4-C5-C6 63°; C2 on C3 equatorial; N4 on C3 axial; C14 on C13 equatorial; C15 on C16 equatorial; N4 on C5 equatorial     14.4

CC[C@@]1(NC2CCCCC2)CC[C@H]2CC[C@@H]2C1:

conformer  shape                                                                                                                                                          relative energy (kJ/mol)
1          C1-C2-C3-N4 -62°; C2-C3-N4-C5 -36°; C3-N4-C5-C6 -75°; C2 on C3 axial; N4 on C3 equatorial; C14 on C13 equatorial; C15 on C16 equatorial; N4 on C5 equatorial   0.0
2          C1-C2-C3-N4 -46°; C2-C3-N4-C5 -78°; C3-N4-C5-C6 -172°; C2 on C3 axial; N4 on C3 equatorial; C14 on C13 equatorial; C15 on C16 equatorial; N4 on C5 equatorial  3.7
3          C1-C2-C3-N4 53°; C2-C3-N4-C5 49°; C3-N4-C5-C6 95°                                                                                                              8.0
4          C1-C2-C3-N4 -91°; C2-C3-N4-C5 49°; C3-N4-C5-C6 -163°; C2 on C3 axial; N4 on C3 equatorial; C14 on C13 equatorial; C15 on C16 equatorial; N4 on C5 equatorial   10.9
5          C1-C2-C3-N4 -177°; C2-C3-N4-C5 63°; C3-N4-C5-C6 130°                                                                                                           14.8